Bonds broken and formed, calculated (gas phase, 298.15 K, bond dissociation enthalpies in kJ/mol, ±3 kJ/mol)

CC(=O)Nc1cccc(C(=O)CC(F)(F)F)c1 + Cl -> CC(=O)Cl + Nc1cccc(C(=O)CC(F)(F)F)c1
Broken: C-N in CC(=O)Nc1cccc(C(=O)CC(F)(F)F)c1 352.3, Cl-H in Cl 431.1
Formed: C-Cl in CC(=O)Cl 352.4, N-H in Nc1cccc(C(=O)CC(F)(F)F)c1 386.1
ΔH = 783.4 - 738.5 = 44.9 kJ/mol